# Isomers, computed (isolated molecules, 298.15 K)

## C13H20N2O (±0.011 eV)

{"isomer": "CO/C(CN(C)C)=N/Cc1ccc(C)cc1", "delta_h_relative_to_the_lowest_isomer_listed_ev": 0.000}
{"isomer": "CO/C(CN(C)C)=N\\Cc1ccc(C)cc1", "delta_h_relative_to_the_lowest_isomer_listed_ev": 0.147}

## C6H10N2O3S (±0.01 eV)

{"isomer": "C[S@@](=O)C[C@](N)(C#N)CC(=O)O", "delta_h_relative_to_the_lowest_isomer_listed_ev": 0.000}
{"isomer": "C[S@@](=O)C[C@@](N)(C#N)CC(=O)O", "delta_h_relative_to_the_lowest_isomer_listed_ev": 0.021}

## C5H9NO4 (±0.02 eV)

{"isomer": "O=N[C@@H](CCO)CC(=O)O", "delta_h_relative_to_the_lowest_isomer_listed_ev": 0.000}
{"isomer": "O=N[C@@H](CO)CCC(=O)O", "delta_h_relative_to_the_lowest_isomer_listed_ev": 0.007}
{"isomer": "COC[C@@H](CC(=O)O)N=O", "delta_h_relative_to_the_lowest_isomer_listed_ev": 0.507}